Isomers (computed, isolated molecules, 298.15 K)

**C11H13F3N4O3S (±0.014 eV)**

{"isomer": "N[C@@H]1C[C@H](C(F)(F)F)SCN1C(=O)Nc1cc[nH]c1C(=O)O", "relative_enthalpy_ev": 0.028}
{"isomer": "N[C@@H]1C[C@@H](C(F)(F)F)SCN1C(=O)Nc1cc[nH]c1C(=O)O", "relative_enthalpy_ev": 0.000}

**C11H19N3OSi (±0.03 eV)**

{"isomer": "COC[Si](C)(C)C[C@@H]1CCc2nnncc21", "relative_enthalpy_ev": 2.936}
{"isomer": "C[Si](C)(C)c1ccc(N)c(CN)c1/C=N/O", "relative_enthalpy_ev": 1.726}
{"isomer": "C[Si](C)(C)[C@@H]1CN[C@H](Oc2cccnn2)C1", "relative_enthalpy_ev": 1.580}
{"isomer": "Cc1[nH]nc2c1CC[C@@H]2[Si](C)(C)CC(N)=O", "relative_enthalpy_ev": 0.000}

**C9H15NO5 (±0.03 eV)**

{"isomer": "CO[C@@H]1C[C@H]2OCC[C@@H]([N+](=O)[O-])[C@@H]2CO1", "relative_enthalpy_ev": 3.140}
{"isomer": "O=[N+]([O-])[C@@H]1CO[C@@H]2C[C@@H](CCO)O[C@@H]2C1", "relative_enthalpy_ev": 3.120}
{"isomer": "COC(=O)[C@@H]1COCCN(C(=O)OC)C1", "relative_enthalpy_ev": 0.000}

**C12H15N (±0.01 eV)**

{"isomer": "C[C@@H]1C=CCC[C@@H]1c1ccncc1", "relative_enthalpy_ev": 0.061}
{"isomer": "C[C@@H]1C=CCC[C@H]1c1ccncc1", "relative_enthalpy_ev": 0.000}

**C9H14O3 (±0.01 eV)**

{"isomer": "CC(C)/C(O)=C\\C(=O)C[C@@H]1CO1", "relative_enthalpy_ev": 0.443}
{"isomer": "CC(C)/C(O)=C/C(=O)C[C@@H]1CO1", "relative_enthalpy_ev": 0.000}

**C11H19N5O4Si (±0.04 eV)**

{"isomer": "C[Si](C)(C)[C@@H](Oc1nn[nH]n1)Oc1ncc(CCCO)o1", "relative_enthalpy_ev": 2.566}
{"isomer": "C[Si](C)(C)N(C(=O)[C@@H]1OC[C@@H]2CCN[C@@H]2O1)c1nnon1", "relative_enthalpy_ev": 2.317}
{"isomer": "CCOC(=O)N([C@@H](O)c1cnnnc1)[Si](C)(C)CC(N)=O", "relative_enthalpy_ev": 0.000}

**C8H10O4 (±0.01 eV)**

{"isomer": "CC(=O)/C=C\\C(=O)COC(C)=O", "relative_enthalpy_ev": 0.139}
{"isomer": "CC(=O)/C=C/C(=O)COC(C)=O", "relative_enthalpy_ev": 0.000}

**C13H17NO (±0.03 eV)**

{"isomer": "O=C(c1ccccc1)[C@@H]1CCCCCN1", "relative_enthalpy_ev": 1.320}
{"isomer": "CC(C)(C)c1cc2ccc(CN)cc2o1", "relative_enthalpy_ev": 0.986}
{"isomer": "CC(C)(C)[C@@H](O)Cc1ccc(C#N)cc1", "relative_enthalpy_ev": 0.976}
{"isomer": "CC[C@@H]1CC(=O)N(Cc2ccccc2)C1", "relative_enthalpy_ev": 0.446}
{"isomer": "NC(=O)C1(Cc2ccccc2)CCCC1", "relative_enthalpy_ev": 0.264}
{"isomer": "NC(=O)[C@@H]1CCCC[C@H]1c1ccccc1", "relative_enthalpy_ev": 0.000}